# Computed conformers (gas phase, atoms numbered as in the SMILES, hydrogens last, ±0.004 eV)

## OCCOc1cccc(C(F)(F)F)c1

conformer: shape | energy above the lowest (eV)
1: H15-O1-C2-C3 57°; O1-C2-C3-O4 -64°; C2-C3-O4-C5 178°; C3-O4-C5-C6 -179°; C8-C9-C10-F11 -149° | 0.000
2: H15-O1-C2-C3 56°; O1-C2-C3-O4 -63°; C2-C3-O4-C5 177°; C3-O4-C5-C6 -178°; C8-C9-C10-F11 172° | 0.005
3: H15-O1-C2-C3 -57°; O1-C2-C3-O4 64°; C2-C3-O4-C5 -176°; C3-O4-C5-C6 -2°; C8-C9-C10-F11 30° | 0.010
4: H15-O1-C2-C3 -56°; O1-C2-C3-O4 61°; C2-C3-O4-C5 83°; C3-O4-C5-C6 179°; C8-C9-C10-F11 -151° | 0.067

## CSCN(C)C(=O)CF

1: C1-S2-C3-N4 68°; S2-C3-N4-C5 72°; C3-N4-C6-O7 6°; N4-C6-C8-F9 47° | 0.000
2: C1-S2-C3-N4 65°; S2-C3-N4-C5 71°; C3-N4-C6-O7 -6°; N4-C6-C8-F9 -57° | 0.012
3: C1-S2-C3-N4 66°; S2-C3-N4-C5 66°; C3-N4-C6-O7 -166°; N4-C6-C8-F9 44° | 0.047
4: C1-S2-C3-N4 -68°; S2-C3-N4-C5 -74°; C3-N4-C6-O7 -2°; N4-C6-C8-F9 -177° | 0.070
5: C1-S2-C3-N4 -178°; S2-C3-N4-C5 79°; C3-N4-C6-O7 166°; N4-C6-C8-F9 -54° | 0.113

## CCCO/C=C/[Si](C)(C)C

1: C1-C2-C3-O4 -64°; C2-C3-O4-C5 178°; C3-O4-C5-C6 0°; C5-C6-Si7-C8 -2° | 0.000
2: C1-C2-C3-O4 -60°; C2-C3-O4-C5 -80°; C3-O4-C5-C6 -1°; C5-C6-Si7-C8 -118° | 0.052
3: C1-C2-C3-O4 180°; C2-C3-O4-C5 81°; C3-O4-C5-C6 1°; C5-C6-Si7-C8 121° | 0.053
4: C1-C2-C3-O4 -180°; C2-C3-O4-C5 -180°; C3-O4-C5-C6 0°; C5-C6-Si7-C8 58° | 0.064
5: C1-C2-C3-O4 -63°; C2-C3-O4-C5 178°; C3-O4-C5-C6 178°; C5-C6-Si7-C8 121° | 0.093

## CCCO/C=C\[Si](C)(C)C

1: C1-C2-C3-O4 -62°; C2-C3-O4-C5 -179°; C3-O4-C5-C6 -178°; C5-C6-Si7-C8 62° | 0.000
2: C1-C2-C3-O4 58°; C2-C3-O4-C5 75°; C3-O4-C5-C6 -171°; C5-C6-Si7-C8 179° | 0.002
3: C1-C2-C3-O4 178°; C2-C3-O4-C5 77°; C3-O4-C5-C6 -160°; C5-C6-Si7-C8 57° | 0.017
4: C1-C2-C3-O4 179°; C2-C3-O4-C5 177°; C3-O4-C5-C6 166°; C5-C6-Si7-C8 66° | 0.018

## COCCSC(=O)Cc1ccc(C)cc1

1: C1-O2-C3-C4 -172°; O2-C3-C4-S5 67°; C3-C4-S5-C6 81°; C4-S5-C6-O7 4°; S5-C6-C8-C9 95° | 0.000
2: C1-O2-C3-C4 177°; O2-C3-C4-S5 180°; C3-C4-S5-C6 79°; C4-S5-C6-O7 5°; S5-C6-C8-C9 92° | 0.004
3: C1-O2-C3-C4 177°; O2-C3-C4-S5 177°; C3-C4-S5-C6 79°; C4-S5-C6-O7 4°; S5-C6-C8-C9 89° | 0.005
4: C1-O2-C3-C4 -83°; O2-C3-C4-S5 177°; C3-C4-S5-C6 -81°; C4-S5-C6-O7 -4°; S5-C6-C8-C9 -98° | 0.021
5: C1-O2-C3-C4 80°; O2-C3-C4-S5 -178°; C3-C4-S5-C6 80°; C4-S5-C6-O7 4°; S5-C6-C8-C9 93° | 0.022

## NS(=O)(=O)COc1ccc(F)cn1

1: H14-N1-S2-O3 -129°; N1-S2-C5-O6 63°; S2-C5-O6-C7 94°; C5-O6-C7-C8 -169° | 0.000
2: H14-N1-S2-O3 49°; N1-S2-C5-O6 60°; S2-C5-O6-C7 95°; C5-O6-C7-C8 -168° | 0.018
3: H14-N1-S2-O3 4°; N1-S2-C5-O6 61°; S2-C5-O6-C7 178°; C5-O6-C7-C8 -180° | 0.025
4: H14-N1-S2-O3 163°; N1-S2-C5-O6 115°; S2-C5-O6-C7 -74°; C5-O6-C7-C8 -179° | 0.027
5: H14-N1-S2-O3 -49°; N1-S2-C5-O6 -56°; S2-C5-O6-C7 -176°; C5-O6-C7-C8 177° | 0.033